Calculated reaction thermochemistry (gas phase, 298.15 K, machine-learned potential, ±3 kJ/mol):

reaction: reaction enthalpy (kJ/mol), Gibbs energy of reaction (kJ/mol), log10 K
CC(C)(C)c1ccc(Cl)nn1 + C = CC(C)C + Cc1ccc(Cl)nn1: 16, 5, -0.8
OCc1cc2ccc(S)cc2o1 + C = CO + Cc1cc2ccc(S)cc2o1: 13, 5, -0.9
Nc1ccc2cccc(C(F)(F)F)c2c1 + O[N+](=O)[O-] = Nc1cc([N+](=O)[O-])c2cccc(C(F)(F)F)c2c1 + O: -108, -102, 17.8